**Reaction thermochemistry, computed (gas phase, 298.15 K, ±0.5 kcal/mol)**

reaction: reaction enthalpy (kcal/mol), ΔG (kcal/mol)
O=S(=O)(CCl)CB(O)O + Cl → CS(=O)(=O)CB(O)O + ClCl: 22.8, 22.2
CS(=O)(=O)CCl + Br → CS(=O)(=O)CBr + Cl: -2.4, -2.3
O=S(=O)(CCl)CC(F)(F)F + Cl → CS(=O)(=O)CC(F)(F)F + ClCl: 22.7, 22.0
CC(F)F + CS(C)(=O)=O → CS(=O)(=O)CC(F)F + C: 1.2, 3.0
O=S(=O)(CCl)CC1CC1 + Cl → CS(=O)(=O)CC1CC1 + ClCl: 23.9, 23.1
O=S(=O)(CCl)CCl + Cl → CS(=O)(=O)CCl + ClCl: 22.7, 21.7
CS(=O)(=O)CS(=O)(=O)CCl + Cl → CS(=O)(=O)CS(C)(=O)=O + ClCl: 22.5, 22.2
CS(=O)(=O)C([SiH3])Cl + Cl → CS(=O)(=O)C[SiH3] + ClCl: 23.3, 22.7
CS(=O)(=O)CCl + Cl → CS(C)(=O)=O + ClCl: 23.0, 23.0
CC=CCS(C)=O → CC#CCS(C)=O + [H][H]: 39.2, 29.6
CC(O)CCS(C)=O → CC(=O)CCS(C)=O + [H][H]: 15.6, 5.8
CS(=O)CCl + Br → CS(=O)CBr + Cl: -2.5, -2.5